**Calculated reaction enthalpies from bond strengths (gas phase, 298.15 K, bond dissociation enthalpies in kJ/mol, ±2 kJ/mol)**

CNc1coc(F)c1 + C -> CNC + Fc1ccco1
Broken: N-C in CNc1coc(F)c1 440, C-H in C 438
Formed: N-C in CNC 340, C-H in Fc1ccco1 502
ΔH = 878 - 842 = 36 kJ/mol